## Calculated conformers (gas phase, atoms numbered as in the SMILES, hydrogens last, machine-learned potential, ±0.4 kJ/mol)

### O=C(CCF)OC(=O)C[C@@H]1CO1

conformer: shape | energy above the lowest (kJ/mol)
- 1: O1-C2-C3-C4 -31°; C2-C3-C4-F5 -66°; O1-C2-O6-C7 10°; C2-O6-C7-O8 -129°; O6-C7-C9-C10 32° | 0.0
- 2: O1-C2-C3-C4 135°; C2-C3-C4-F5 -58°; O1-C2-O6-C7 130°; C2-O6-C7-O8 -11°; O6-C7-C9-C10 -139° | 0.3
- 3: O1-C2-C3-C4 29°; C2-C3-C4-F5 69°; O1-C2-O6-C7 140°; C2-O6-C7-O8 -10°; O6-C7-C9-C10 -163° | 0.6
- 4: O1-C2-C3-C4 -137°; C2-C3-C4-F5 61°; O1-C2-O6-C7 5°; C2-O6-C7-O8 -127°; O6-C7-C9-C10 46° | 0.8
- 5: O1-C2-C3-C4 1°; C2-C3-C4-F5 -180°; O1-C2-O6-C7 -10°; C2-O6-C7-O8 143°; O6-C7-C9-C10 -147° | 2.8

### O=C(CCF)OC(=O)COC(F)(F)F

- 1: O1-C2-C3-C4 -2°; C2-C3-C4-F5 -179°; O1-C2-O6-C7 -16°; C2-O6-C7-O8 132°; O6-C7-C9-O10 -20° | 0.0
- 2: O1-C2-C3-C4 135°; C2-C3-C4-F5 -61°; O1-C2-O6-C7 -12°; C2-O6-C7-O8 134°; O6-C7-C9-O10 -24° | 0.7
- 3: O1-C2-C3-C4 -24°; C2-C3-C4-F5 -69°; O1-C2-O6-C7 18°; C2-O6-C7-O8 -135°; O6-C7-C9-O10 25° | 1.0
- 4: O1-C2-C3-C4 71°; C2-C3-C4-F5 -177°; O1-C2-O6-C7 -13°; C2-O6-C7-O8 130°; O6-C7-C9-O10 -20° | 3.7